## Geometry of C=CC1CCCCCCC1, C10H18 (computed, isolated molecules, Å, at the energy minimum)

Rotational constants (GHz): 1.897, 1.020, 0.834

28
C=CC1CCCCCCC1 C10H18
C -2.5126 0.8308 -1.8087
C -1.9435 1.4438 -0.7705
C -0.5034 1.3646 -0.3473
C -0.4170 0.9894 1.1384
C -0.9356 -0.3873 1.5398
C -0.1528 -1.5980 1.0198
C 1.3759 -1.4723 1.1003
C 2.0770 -1.0875 -0.2042
C 1.8001 0.2921 -0.8043
C 0.3598 0.5210 -1.2865
H -1.9553 0.1918 -2.4784
H -3.5646 0.9623 -2.0168
H -2.5679 2.0724 -0.1417
H -0.1109 2.3882 -0.4035
H -0.9877 1.7376 1.6952
H 0.6156 1.1003 1.4725
H -0.9252 -0.4253 2.6321
H -1.9816 -0.4842 1.2397
H -0.4697 -2.4602 1.6091
H -0.4424 -1.8253 -0.0065
H 1.6518 -0.7722 1.8939
H 1.7879 -2.4369 1.4025
H 1.8227 -1.8402 -0.9574
H 3.1545 -1.1728 -0.0437
H 2.0881 1.0729 -0.0953
H 2.4736 0.4056 -1.6556
H -0.1141 -0.4431 -1.4721
H 0.3774 1.0322 -2.2511